**Bond dissociation enthalpy by substituent (computed, isolated molecules, 298.15 K, machine-learned potential, ±1.7 kJ/mol)**

substituent,molecule,product,bond dissociation enthalpy (kJ/mol)
fluoro,FCOCCl,FCO[CH]Cl + [H],411
tert-butyl,CC(C)(C)COCCl,CC(C)(C)CO[CH]Cl + [H],403
methoxycarbonyl,COC(=O)COCCl,COC(=O)CO[CH]Cl + [H],411
phenoxy,ClCOCOc1ccccc1,Cl[CH]OCOc1ccccc1 + [H],410
vinyl,C=CCOCCl,C=CCO[CH]Cl + [H],406